A distorted molecule: calculated positions (pm) and forces (nN, ±0.014); atoms in the order of the SMILES, hydrogens last

C=CC/C=C/[C@@H]1C[C@H]1c1ccc([N+](=O)[O-])cc1

Energy above the relaxed shape: 91 zJ

32
positions, forces
C -88.6 602.5 44.8 -1.265 -3.761 -2.944
C -128.3 475.2 25.6 0.895 0.639 -2.104
C -163.6 378.9 133.4 -0.061 -1.716 -1.251
C -67.4 261.3 137.7 -3.875 -1.402 -1.527
C -104.4 134.7 107.0 1.127 1.125 0.638
C -7.5 20.5 106.8 -4.055 -1.777 1.646
C 134.4 35.7 86.8 1.972 -0.848 -0.101
C 48.9 -27.2 -24.6 0.812 2.097 0.711
C 58.2 -166.4 -60.4 0.219 -3.214 0.677
C 87.9 -267.6 36.2 -0.380 1.836 -1.705
C 95.6 -398.4 0.6 0.032 -1.613 -0.226
C 74.2 -433.4 -131.6 -0.523 -2.173 0.394
N 77.4 -577.4 -168.6 1.696 2.718 -1.333
O 110.6 -653.2 -80.1 -0.508 -1.606 -0.018
O 63.4 -602.2 -288.7 -0.383 -0.886 1.480
C 44.4 -343.4 -228.2 -0.513 2.697 0.379
C 34.2 -208.8 -191.6 0.993 -0.484 1.857
H -81.1 642.7 137.9 0.224 1.683 3.968
H -69.6 664.5 -38.3 0.545 0.945 -1.208
H -129.2 434.6 -79.4 -0.222 0.751 1.821
H -161.8 429.6 226.5 -0.153 0.797 1.611
H -265.4 340.7 114.9 0.461 0.158 0.290
H 32.2 285.2 156.8 2.542 0.389 0.695
H -208.9 112.0 83.2 0.621 0.115 0.176
H -40.1 -65.2 171.8 0.574 1.456 -0.929
H 200.3 -34.4 139.8 -0.354 0.885 -0.435
H 171.5 135.9 70.2 0.318 -0.242 -0.161
H 31.6 41.2 -104.8 -0.253 0.295 -0.754
H 105.8 -245.2 137.6 0.209 0.848 1.549
H 116.4 -476.9 71.7 0.034 0.175 0.065
H 26.1 -372.6 -327.4 -0.218 -0.681 -1.593
H 13.6 -131.6 -260.2 -0.512 0.794 -1.670

Bond to hydrogen, length, relaxed length, force on H away from its neighbour:
C1–H18 101.7 108.1 4.315
C1–H19 105.4 108.0 1.606
C2–H20 112.6 108.5 -1.967
C3–H21 106.0 109.2 1.793
C3–H22 110.3 109.2 -0.529
C4–H23 104.2 108.4 2.647
C5–H24 109.6 108.6 -0.654
C6–H25 112.4 108.4 -1.814
C7–H26 109.8 108.1 -0.987
C7–H27 108.1 107.9 -0.090
C8–H28 106.8 108.3 0.796
C10–H29 105.4 108.1 1.706
C11–H30 107.9 107.9 -0.078
C16–H31 105.0 107.8 1.732
C17–H32 105.3 108.1 1.770